Enthalpies of isomers (calculated, gas phase, 298.15 K):

**C9H16N6 (±1 kJ/mol)**

isomer,enthalpy above the lowest of these (kJ/mol)
NN[C@H]1CCC[C@@H](/N=N/c2c[nH]cn2)C1,0.0
NN[C@H]1CCC[C@H](/N=N/c2c[nH]cn2)C1,2.3

**C5H7NO3Si (±0.8 kJ/mol)**

isomer,enthalpy above the lowest of these (kJ/mol)
O=C[C@H]1C(=O)NC(=O)[C@@H]1[SiH3],0.0
O=C[C@H]1C(=O)NC(=O)[C@H]1[SiH3],4.8

**C6H7NO2 (±1.7 kJ/mol)**

isomer,enthalpy above the lowest of these (kJ/mol)
C=CC[C@H](C#N)C(=O)O,0.0
CC(=O)c1cocc1N,14.9
C=C[C@H](N=C=O)C(C)=O,23.5
COc1cncc(O)c1,25.7
N#CC/C=C/[C@H](O)C=O,76.2
C=C/C=N/C(=O)CC=O,80.4
C=CC[C@](O)(C#N)C=O,95.1
Oc1cc(C2CC2)on1,172.2

**C12H18Si (±1 kJ/mol)**

isomer,enthalpy above the lowest of these (kJ/mol)
C/C=C/c1cccc([Si](C)(C)C)c1,0.0
C/C=C\c1cccc([Si](C)(C)C)c1,7.1

**C10H9BrN4OS (±1.1 kJ/mol)**

isomer,enthalpy above the lowest of these (kJ/mol)
C#Cc1cc(/N=N/[C@]2(Br)S[C@@H]2CCO)cnn1,0.0
C#Cc1cc(/N=N/[C@]2(Br)S[C@H]2CCO)cnn1,1.1

**C6H7NO (±0.8 kJ/mol)**

isomer,enthalpy above the lowest of these (kJ/mol)
C/C=C/C(=O)CC#N,0.0
C/C=C\C(=O)CC#N,8.8

**C12H17N3O3 (±1.2 kJ/mol)**

isomer,enthalpy above the lowest of these (kJ/mol)
COC(=O)[C@]1(O)CC[C@H](NN)c2c(C)cncc21,0.0
COC(=O)[C@]1(O)CC[C@@H](NN)c2c(C)cncc21,8.4

**C14H13F2N (±3 kJ/mol)**

isomer,enthalpy above the lowest of these (kJ/mol)
Nc1ccc([C@H](c2ccccc2)C(F)F)cc1,0.0
Nc1ccc(C[C@H](F)c2ccc(F)cc2)cc1,11.4
FC(F)c1ccccc1NCc1ccccc1,25.9
N[C@H](Cc1ccc(F)cc1)c1ccc(F)cc1,31.2